Computed positions (Å), molecules relaxed and distorted. Atoms in the order of the SMILES, hydrogens last

CSCNC(=O)[C@H](N)F

Relaxed:
atom x y z
C1 -1.35 -2.41 0.32
S2 -1.85 -1.38 1.70
C3 -0.39 -0.32 1.81
N4 -0.19 0.53 0.67
C5 0.74 0.24 -0.27
O6 1.55 -0.66 -0.20
C7 0.76 1.21 -1.46
N8 1.71 2.22 -1.25
F9 -0.55 1.73 -1.62
H10 -2.15 -3.13 0.16
H11 -0.43 -2.94 0.54
H12 -1.23 -1.82 -0.59
H13 -0.52 0.28 2.71
H14 0.51 -0.93 1.92
H15 -0.93 1.15 0.40
H16 0.98 0.66 -2.37
H17 1.54 2.75 -0.41
H18 1.81 2.83 -2.05

3.55 eV higher:
atom x y z
C1 -1.37 -2.33 0.38
S2 -1.74 -1.44 1.55
C3 -0.38 -0.31 1.79
N4 -0.25 0.41 0.64
C5 0.70 0.18 -0.26
O6 1.45 -0.67 -0.18
C7 0.72 1.26 -1.44
N8 1.83 2.10 -1.37
F9 -0.59 1.71 -1.69
H10 -2.26 -3.07 0.19
H11 -0.48 -2.96 0.57
H12 -1.41 -1.78 -0.56
H13 -0.41 0.29 2.72
H14 0.60 -0.88 1.90
H15 -0.89 1.08 0.44
H16 0.93 0.75 -2.25
H17 1.60 2.74 -0.44
H18 1.85 2.74 -2.05

C[C@H](CC=O)CC1CC1

0.24 eV higher:
atom x y z
C1 2.20 -0.52 0.60
C2 0.75 -0.45 0.06
C3 0.71 -0.74 -1.41
C4 0.97 -2.21 -1.77
O5 1.11 -3.11 -0.99
C6 0.14 0.89 0.36
C7 -1.29 1.01 0.08
C8 -2.18 1.96 0.91
C9 -2.30 0.47 1.05
H10 2.20 -0.39 1.67
H11 2.59 -1.53 0.41
H12 2.83 0.20 0.13
H13 0.16 -1.23 0.56
H14 1.46 -0.14 -1.99
H15 -0.25 -0.52 -1.84
H16 1.07 -2.43 -2.87
H17 0.70 1.64 -0.16
H18 0.31 1.10 1.45
H19 -1.57 0.98 -0.98
H20 -2.94 2.51 0.41
H21 -1.67 2.45 1.71
H22 -1.90 0.02 1.95
H23 -3.21 -0.04 0.63

Relaxed:
atom x y z
C1 2.19 -0.56 0.60
C2 0.76 -0.47 0.07
C3 0.72 -0.77 -1.42
C4 0.99 -2.21 -1.78
O5 1.09 -3.11 -0.99
C6 0.17 0.91 0.38
C7 -1.30 1.04 0.07
C8 -2.15 1.96 0.89
C9 -2.29 0.47 1.04
H10 2.21 -0.38 1.68
H11 2.61 -1.54 0.42
H12 2.82 0.19 0.12
H13 0.15 -1.22 0.58
H14 1.44 -0.15 -1.96
H15 -0.25 -0.54 -1.85
H16 1.07 -2.41 -2.86
H17 0.73 1.67 -0.17
H18 0.32 1.12 1.44
H19 -1.58 0.97 -0.97
H20 -2.94 2.50 0.41
H21 -1.66 2.50 1.70
H22 -1.90 0.02 1.94
H23 -3.19 0.01 0.66

CC(=O)CC/N=C/OC(C)=O

Relaxed:
atom x y z
C1 -0.36 -0.67 3.42
C2 -0.50 0.27 2.25
O3 0.43 0.96 1.87
C4 -1.85 0.32 1.58
C5 -1.80 0.94 0.20
N6 -1.13 0.02 -0.71
C7 -0.04 0.42 -1.18
O8 0.65 -0.43 -2.01
C9 1.77 0.05 -2.61
C10 2.43 -1.02 -3.42
O11 2.16 1.18 -2.50
H12 -1.21 -0.56 4.10
H13 0.57 -0.50 3.94
H14 -0.39 -1.70 3.04
H15 -2.51 0.91 2.23
H16 -2.27 -0.68 1.54
H17 -2.82 1.09 -0.17
H18 -1.30 1.91 0.24
H19 0.45 1.37 -0.99
H20 2.69 -1.85 -2.77
H21 3.31 -0.62 -3.90
H22 1.72 -1.40 -4.16

0.22 eV higher:
atom x y z
C1 -0.38 -0.65 3.45
C2 -0.51 0.28 2.27
O3 0.42 0.93 1.87
C4 -1.86 0.34 1.58
C5 -1.80 0.92 0.17
N6 -1.14 0.04 -0.70
C7 -0.04 0.43 -1.17
O8 0.68 -0.41 -1.99
C9 1.76 0.06 -2.63
C10 2.42 -1.04 -3.41
O11 2.13 1.19 -2.54
H12 -1.24 -0.54 4.09
H13 0.55 -0.52 3.95
H14 -0.41 -1.68 3.04
H15 -2.51 0.92 2.25
H16 -2.26 -0.70 1.55
H17 -2.78 1.08 -0.18
H18 -1.30 1.93 0.23
H19 0.46 1.37 -0.97
H20 2.72 -1.86 -2.74
H21 3.31 -0.62 -3.89
H22 1.75 -1.38 -4.13

O=N[C@H](CS)c1ccncc1

Relaxed:
atom x y z
O1 -2.24 -2.50 -0.57
N2 -1.20 -2.13 -0.09
C3 -0.62 -0.94 -0.81
C4 0.64 -1.46 -1.52
S5 1.45 -0.20 -2.53
C6 -0.32 0.12 0.20
C7 -0.76 1.42 0.03
C8 -0.43 2.38 0.98
N9 0.28 2.12 2.08
C10 0.69 0.86 2.24
C11 0.43 -0.17 1.35
H12 -1.35 -0.59 -1.55
H13 0.36 -2.26 -2.21
H14 1.34 -1.87 -0.79
H15 1.77 0.62 -1.52
H16 -1.34 1.70 -0.84
H17 -0.76 3.40 0.86
H18 1.27 0.66 3.14
H19 0.79 -1.17 1.54

1.98 eV higher:
atom x y z
O1 -2.20 -2.57 -0.51
N2 -1.28 -2.15 -0.10
C3 -0.62 -0.97 -0.75
C4 0.63 -1.45 -1.50
S5 1.39 -0.16 -2.58
C6 -0.31 0.15 0.17
C7 -0.74 1.38 0.04
C8 -0.42 2.33 0.95
N9 0.31 2.11 2.13
C10 0.65 0.91 2.23
C11 0.48 -0.23 1.26
H12 -1.38 -0.64 -1.44
H13 0.37 -2.23 -2.23
H14 1.32 -1.91 -0.82
H15 1.78 0.63 -1.55
H16 -1.38 1.65 -0.82
H17 -0.73 3.42 0.82
H18 1.23 0.62 3.18
H19 0.84 -1.19 1.57

N#CCC/C=C\c1ccco1

0.44 eV higher:
atom x y z
N1 4.33 -0.24 -0.08
C2 3.35 0.31 0.05
C3 2.05 0.96 0.26
C4 1.21 0.99 -1.07
C5 -0.04 1.66 -0.88
C6 -1.23 1.08 -0.36
C7 -1.45 -0.26 0.09
C8 -2.61 -0.82 0.52
C9 -2.20 -2.18 0.90
C10 -0.87 -2.26 0.69
O11 -0.38 -1.11 0.20
H12 2.21 2.02 0.58
H13 1.47 0.48 1.07
H14 1.09 -0.07 -1.37
H15 1.79 1.47 -1.88
H16 -0.16 2.72 -1.15
H17 -2.08 1.74 -0.28
H18 -3.54 -0.39 0.54
H19 -2.85 -2.94 1.30
H20 -0.16 -3.08 0.80

Relaxed:
atom x y z
N1 4.35 -0.24 -0.07
C2 3.34 0.30 0.09
C3 2.05 0.98 0.25
C4 1.23 0.96 -1.05
C5 -0.08 1.65 -0.87
C6 -1.21 1.11 -0.37
C7 -1.43 -0.23 0.11
C8 -2.58 -0.84 0.53
C9 -2.22 -2.18 0.90
C10 -0.89 -2.28 0.67
O11 -0.39 -1.11 0.19
H12 2.24 2.01 0.57
H13 1.50 0.48 1.04
H14 1.09 -0.08 -1.35
H15 1.80 1.46 -1.83
H16 -0.13 2.69 -1.15
H17 -2.09 1.74 -0.30
H18 -3.55 -0.39 0.57
H19 -2.86 -2.95 1.27
H20 -0.18 -3.07 0.80

N[C@H](O)/C=C\C(=O)S

Relaxed:
atom x y z
N1 -0.10 0.69 -2.48
C2 -0.37 0.23 -1.15
O3 -1.61 0.74 -0.68
C4 0.76 0.66 -0.25
C5 1.01 0.19 0.98
C6 0.19 -0.83 1.65
O7 -0.92 -1.18 1.30
S8 1.00 -1.54 3.06
H9 -0.15 1.71 -2.49
H10 -0.82 0.36 -3.10
H11 -0.42 -0.86 -1.18
H12 -1.83 0.23 0.11
H13 1.42 1.41 -0.66
H14 1.87 0.56 1.53
H15 -0.02 -2.35 3.35

0.53 eV higher:
atom x y z
N1 -0.11 0.71 -2.45
C2 -0.40 0.20 -1.15
O3 -1.59 0.70 -0.67
C4 0.79 0.66 -0.19
C5 1.05 0.18 1.00
C6 0.21 -0.84 1.63
O7 -0.90 -1.19 1.31
S8 0.99 -1.54 3.07
H9 -0.16 1.76 -2.53
H10 -0.82 0.34 -3.19
H11 -0.42 -0.87 -1.15
H12 -1.83 0.22 0.05
H13 1.36 1.39 -0.63
H14 1.87 0.59 1.58
H15 -0.04 -2.31 3.36

Fc1ccc(/C=C/OCc2ccc(F)cc2)cc1

Relaxed:
atom x y z
F1 5.64 1.93 -0.53
C2 4.33 1.70 -0.28
C3 3.90 0.40 -0.12
C4 2.55 0.18 0.14
C5 1.64 1.24 0.22
C6 0.22 0.95 0.47
C7 -0.77 1.75 0.05
O8 -2.10 1.59 0.24
C9 -2.50 0.48 1.03
C10 -2.36 -0.84 0.33
C11 -2.10 -2.00 1.06
C12 -1.99 -3.24 0.43
C13 -2.15 -3.29 -0.94
F14 -2.04 -4.47 -1.56
C15 -2.41 -2.16 -1.70
C16 -2.52 -0.93 -1.05
C17 2.13 2.54 0.07
C18 3.47 2.78 -0.19
H19 4.60 -0.41 -0.19
H20 2.19 -0.83 0.26
H21 0.00 0.01 0.96
H22 -0.58 2.65 -0.51
H23 -1.94 0.47 1.97
H24 -3.55 0.68 1.27
H25 -1.96 -1.94 2.13
H26 -1.79 -4.14 0.98
H27 -2.52 -2.25 -2.77
H28 -2.71 -0.04 -1.62
H29 1.46 3.39 0.18
H30 3.86 3.78 -0.31

0.51 eV higher:
atom x y z
F1 5.65 1.92 -0.52
C2 4.39 1.70 -0.30
C3 3.92 0.38 -0.09
C4 2.53 0.17 0.16
C5 1.64 1.24 0.22
C6 0.21 0.96 0.48
C7 -0.76 1.78 0.06
O8 -2.08 1.58 0.24
C9 -2.52 0.50 1.07
C10 -2.38 -0.88 0.36
C11 -2.08 -2.00 1.05
C12 -1.96 -3.27 0.41
C13 -2.17 -3.31 -0.95
F14 -2.07 -4.47 -1.55
C15 -2.42 -2.18 -1.69
C16 -2.51 -0.94 -1.06
C17 2.12 2.54 0.08
C18 3.46 2.80 -0.18
H19 4.59 -0.43 -0.19
H20 2.20 -0.83 0.23
H21 0.01 0.02 0.94
H22 -0.56 2.63 -0.53
H23 -1.95 0.48 2.00
H24 -3.55 0.66 1.27
H25 -1.96 -1.95 2.13
H26 -1.74 -4.13 0.96
H27 -2.52 -2.24 -2.74
H28 -2.72 -0.05 -1.67
H29 1.45 3.39 0.17
H30 3.86 3.76 -0.32